## Electron affinities of radicals (computed, isolated molecules, 298.15 K, machine-learned potential, ±0.02 eV)

| radical | anion | electron affinity (eV) |
| --- | --- | --- |
| [NH]C(=O)C=CCN | [NH-]C(=O)C=CCN | 3.014 |
| [NH]CC=CCC(F)(F)F | [NH-]CC=CCC(F)(F)F | 1.129 |
| NCC=C[CH]C(N)=O | NCC=C[CH-]C(N)=O | 1.653 |
| [NH]C(=O)CC=CCN | [NH-]C(=O)CC=CCN | 3.016 |
| NCC=CCC[O] | NCC=CCC[O-] | 2.259 |
| [NH]CC=CCCc1ccccc1 | [NH-]CC=CCCc1ccccc1 | 0.927 |
| [NH]CC=CCN | [NH-]CC=CCN | 0.973 |